Calculated bonds broken and formed (gas phase, 298.15 K, bond dissociation enthalpies in kJ/mol, ±1.8 kJ/mol):

CC(C=O)=NO + O (water) → CC(O)=NO + C=O (formaldehyde)
Broken: C-C in CC(C=O)=NO 381.0, O-H in O (water) 496.4
Formed: C-O in CC(O)=NO 471.7, C-H in C=O (formaldehyde) 368.5
ΔH = 877.4 - 840.2 = 37.2 kJ/mol